# Calculated reaction thermochemistry (gas phase, 298.15 K, from a machine-learned potential, ±3 kJ/mol)

reaction: type; heat of reaction (kJ/mol); Gibbs energy of reaction (kJ/mol)
- CN(C)c1cc(C=O)ccn1 + water (O) → CN(C)c1cc(C(O)O)ccn1: hydration of the carbonyl group; -19; 29
- CC(=O)Oc1cc2ccc(C=O)cc2o1 + methylamine (CN) → CN=Cc1ccc2cc(OC(C)=O)oc2c1 + water (O): imine formation with methylamine; -20; -15
- N#Cc1cncc(C(F)(F)F)c1 + methane (C) → hydrogen cyanide (C#N) + Cc1cncc(C(F)(F)F)c1: exchange of groups with methane; 21; 17
- CC(=O)OC1CC(=O)N(F)C1 + methane (C) → ethane (CC) + O=COC1CC(=O)N(F)C1: exchange of groups with methane; 44; 43
- COC(=O)C(CCO)CCC(C)=O + hydrogen cyanide (C#N) → COC(=O)C(CCO)CCC(C)(O)C#N: addition of hydrogen cyanide to the carbonyl group; -38; 11
- CC(=O)c1cc(N)ccc1[N+](=O)[O-] + nitric acid (O[N+](=O)[O-]) → CC(=O)c1cc(N)cc([N+](=O)[O-])c1[N+](=O)[O-] + water (O): nitration of the aromatic ring with nitric acid; -83; -76